**Acidities (calculated, gas phase, 298.15 K, ±0.6 kcal/mol)**

O=Cc1ccc2c(F)c[nH]c2c1:

ion formed: atom, deprotonation enthalpy (kcal/mol)
O=Cc1ccc2c(F)c[n-]c2c1: N, 333.9

O=[N+]([O-])c1c[nH]c2cc(-c3ccccc3)ccc12:

O=[N+]([O-])c1c[n-]c2cc(-c3ccccc3)ccc12: N, 325.3

O=[N+]([O-])c1c[nH]c2cc(C(F)(F)F)ccc12:

O=[N+]([O-])c1c[n-]c2cc(C(F)(F)F)ccc12: N, 319.7

O=[N+]([O-])c1c[nH]c2cc(Cl)ccc12:

O=[N+]([O-])c1c[n-]c2cc(Cl)ccc12: N, 322.6

O=[N+]([O-])c1c[nH]c2cc(O)ccc12:

O=[N+]([O-])c1c[n-]c2cc(O)ccc12: N, 327.7
O=[N+]([O-])c1c[nH]c2cc([O-])ccc12: O, 339.2

O=[N+]([O-])c1ccc2c(Br)c[nH]c2c1:

O=[N+]([O-])c1ccc2c(Br)c[n-]c2c1: N, 327.0

O=[N+]([O-])c1ccc2c(Cl)c[nH]c2c1:

O=[N+]([O-])c1ccc2c(Cl)c[n-]c2c1: N, 327.6

O=[N+]([O-])c1ccc2c(S)c[nH]c2c1:

O=[N+]([O-])c1ccc2c(S)c[n-]c2c1: N, 328.4
O=[N+]([O-])c1ccc2c([S-])c[nH]c2c1: S, 333.1

O=[N+]([O-])c1ccc2cc[nH]c2c1:

O=[N+]([O-])c1ccc2cc[n-]c2c1: N, 334.6

OCc1c[nH]c2cc(Br)ccc12:

OCc1c[n-]c2cc(Br)ccc12: N, 338.1
[O-]Cc1c[nH]c2cc(Br)ccc12: O, 368.8

OCc1c[nH]c2cc(Cl)ccc12:

OCc1c[n-]c2cc(Cl)ccc12: N, 338.8
[O-]Cc1c[nH]c2cc(Cl)ccc12: O, 369.2

OCc1c[nH]c2cc(O)ccc12:

OCc1c[n-]c2cc(O)ccc12: N, 344.2
[O-]c1ccc2c(CO)c[nH]c2c1: O, 347.2
[O-]Cc1c[nH]c2cc(O)ccc12: O, 373.0